# Heats of reaction, computed (gas phase, 298.15 K, machine-learned potential, ±0.03 eV)

reaction: heat of reaction (eV)
Cc1ccc2cc(CO)oc2c1 + nitric acid, O[N+](=O)[O-] ⇌ Cc1ccc2c([N+](=O)[O-])c(CO)oc2c1 + water, O: -1.276
Cc1ccc2cc(CO)oc2c1 + chlorine, ClCl ⇌ OCc1cc2ccc(CCl)cc2o1 + hydrogen chloride, Cl: -1.182
Cc1ccc2cc(CO)oc2c1 + chlorine, ClCl ⇌ Cc1ccc2cc(CO)oc2c1Cl + hydrogen chloride, Cl: -1.236
Cc1ccc2cc(CO)oc2c1 ⇌ Cc1ccc2cc(C=O)oc2c1 + hydrogen, [H][H]: 0.698
Cc1ccc2cc(Cc3ccccc3)oc2c1 + chlorine, ClCl ⇌ Cc1ccc2cc(Cc3cccc(Cl)c3)oc2c1 + hydrogen chloride, Cl: -1.274
Cc1ccc2cc(Cc3ccccc3)oc2c1 + nitric acid, O[N+](=O)[O-] ⇌ Cc1ccc2cc(Cc3ccc([N+](=O)[O-])cc3)oc2c1 + water, O: -1.322
Cc1ccc2cc(Cc3ccccc3)oc2c1 + nitric acid, O[N+](=O)[O-] ⇌ Cc1ccc2cc(Cc3ccccc3)oc2c1[N+](=O)[O-] + water, O: -1.094
Cc1ccc2cc(Cc3ccccc3)oc2c1 + chlorine, ClCl ⇌ Cc1ccc2cc(C(Cl)c3ccccc3)oc2c1 + hydrogen chloride, Cl: -1.148
Cc1ccc2cc(N(C)C)oc2c1 + chlorine, ClCl ⇌ Cc1ccc2cc(N(C)CCl)oc2c1 + hydrogen chloride, Cl: -1.407
Cc1ccc2cc(N(C)C)oc2c1 + chlorine, ClCl ⇌ CN(C)c1cc2ccc(CCl)cc2o1 + hydrogen chloride, Cl: -1.215
Cc1ccc2cc(N(C)C)oc2c1 + chlorine, ClCl ⇌ Cc1ccc2cc(N(C)C)oc2c1Cl + hydrogen chloride, Cl: -1.257
Cc1ccc2cc(N(C)C)oc2c1 + chlorine, ClCl ⇌ Cc1cc(Cl)c2cc(N(C)C)oc2c1 + hydrogen chloride, Cl: -1.314